# Bond lengths and angles, computed (isolated molecules, atoms numbered as in the SMILES, hydrogens last)

## O=C(O)/C=C(/CCl)C1CC1

bond: length (Å)
O1=C2: 1.208
C2-O3: 1.353
C2-C4: 1.471
C4=C5: 1.346
C5-C6: 1.501
C6-Cl7: 1.795
C5-C8: 1.472
C8-C9: 1.520
C9-C10: 1.491
C10-C8: 1.510
O3-H11: 0.965
C4-H12: 1.081
C6-H13: 1.086
C6-H14: 1.084
C8-H15: 1.076
C9-H16: 1.079
C9-H17: 1.080
C10-H18: 1.079
C10-H19: 1.079

angle: value (degrees)
O1-C2-O3: 121.7
O1-C2-C4: 128.1
O3-C2-C4: 110.1
C2-C4-C5: 125.9
C4-C5-C6: 116.7
C4-C5-C8: 124.8
C6-C5-C8: 118.5
C5-C6-Cl7: 110.8
C5-C8-C9: 118.8
C5-C8-C10: 121.3
C9-C8-C10: 59.0
C8-C9-C10: 60.2
C9-C10-C8: 60.8

## Nc1cnn(/C=C/[C@H]2CCC[C@]34CCCCN[C@H]3NCC[C@@H]24)c1

bond: length (Å)
N1-C2: 1.402
C2:C3: 1.412
C3:N4: 1.328
N4:N5: 1.344
N5-C6: 1.399
C6=C7: 1.333
C7-C8: 1.501
C8-C9: 1.534
C9-C10: 1.525
C10-C11: 1.527
C11-C12: 1.538
C12-C13: 1.553
C13-C14: 1.529
C14-C15: 1.524
C15-C16: 1.522
C16-N17: 1.456
N17-C18: 1.451
C18-N19: 1.453
N19-C20: 1.461
C20-C21: 1.521
C21-C22: 1.523
N5:C23: 1.366
C23:C2: 1.375
C22-C8: 1.542
C18-C12: 1.554
C22-C12: 1.551
N1-H24: 1.008
N1-H25: 1.007
C3-H26: 1.077
C6-H27: 1.080
C7-H28: 1.082
C8-H29: 1.095
C9-H30: 1.091
C9-H31: 1.094
C10-H32: 1.091
C10-H33: 1.092
C11-H34: 1.093
C11-H35: 1.097
C13-H36: 1.090
C13-H37: 1.094
C14-H38: 1.090
C14-H39: 1.093
C15-H40: 1.093
C15-H41: 1.095
C16-H42: 1.091
C16-H43: 1.092
N17-H44: 1.009
C18-H45: 1.105
N19-H46: 1.014
C20-H47: 1.101
C20-H48: 1.090
C21-H49: 1.091
C21-H50: 1.093
C22-H51: 1.100
C23-H52: 1.075

angle: value (degrees)
N1-C2-C3: 126.9
N1-C2-C23: 128.4
C3-C2-C23: 104.6
C2-C3-N4: 111.6
C3-N4-N5: 105.1
N4-N5-C6: 118.5
N4-N5-C23: 112.2
C6-N5-C23: 129.3
N5-C6-C7: 125.3
C6-C7-C8: 121.9
C7-C8-C9: 111.7
C7-C8-C22: 115.8
C9-C8-C22: 108.6
C8-C9-C10: 111.9

## Nc1cnn(/C=C/[C@H]2CCC[C@@]34CCCCN[C@H]3NCC[C@H]24)c1

bond: length (Å)
N1-C2: 1.402
C2:C3: 1.412
C3:N4: 1.328
N4:N5: 1.344
N5-C6: 1.400
C6=C7: 1.333
C7-C8: 1.497
C8-C9: 1.537
C9-C10: 1.527
C10-C11: 1.529
C11-C12: 1.532
C12-C13: 1.539
C13-C14: 1.529
C14-C15: 1.529
C15-C16: 1.528
C16-N17: 1.470
N17-C18: 1.452
C18-N19: 1.455
N19-C20: 1.466
C20-C21: 1.542
C21-C22: 1.523
N5:C23: 1.366
C23:C2: 1.375
C22-C8: 1.534
C18-C12: 1.556
C22-C12: 1.554
N1-H24: 1.008
N1-H25: 1.007
C3-H26: 1.077
C6-H27: 1.080
C7-H28: 1.086
C8-H29: 1.093
C9-H30: 1.095
C9-H31: 1.092
C10-H32: 1.093
C10-H33: 1.092
C11-H34: 1.088
C11-H35: 1.093
C13-H36: 1.089
C13-H37: 1.094
C14-H38: 1.092
C14-H39: 1.094
C15-H40: 1.093
C15-H41: 1.093
C16-H42: 1.090
C16-H43: 1.093
N17-H44: 1.011
C18-H45: 1.108
N19-H46: 1.012
C20-H47: 1.098
C20-H48: 1.090
C21-H49: 1.089
C21-H50: 1.092
C22-H51: 1.095
C23-H52: 1.075

angle: value (degrees)
N1-C2-C3: 126.9
N1-C2-C23: 128.3
C3-C2-C23: 104.6
C2-C3-N4: 111.6
C3-N4-N5: 105.1
N4-N5-C6: 118.6
N4-N5-C23: 112.2
C6-N5-C23: 129.3
N5-C6-C7: 125.4
C6-C7-C8: 123.2
C7-C8-C9: 109.6
C7-C8-C22: 111.2
C9-C8-C22: 107.8
C8-C9-C10: 113.6

## Cc1nncnc1/C=N/O

bond: length (Å)
C1-C2: 1.493
C2:N3: 1.331
N3:N4: 1.333
N4:C5: 1.325
C5:N6: 1.334
N6:C7: 1.328
C7-C8: 1.464
C8=N9: 1.278
N9-O10: 1.388
C7:C2: 1.415
C1-H11: 1.088
C1-H12: 1.088
C1-H13: 1.086
C5-H14: 1.080
C8-H15: 1.086
O10-H16: 0.960

angle: value (degrees)
C1-C2-N3: 115.6
C1-C2-C7: 124.6
N3-C2-C7: 119.7
C2-N3-N4: 120.1
N3-N4-C5: 117.8
N4-C5-N6: 126.6
C5-N6-C7: 115.7
N6-C7-C8: 113.7
N6-C7-C2: 120.2
C8-C7-C2: 126.1
C7-C8-N9: 122.1
C8-N9-O10: 110.1

## Cc1nncnc1/C=N\O

bond: length (Å)
C1-C2: 1.495
C2:N3: 1.325
N3:N4: 1.339
N4:C5: 1.320
C5:N6: 1.338
N6:C7: 1.330
C7-C8: 1.458
C8=N9: 1.293
N9-O10: 1.355
C7:C2: 1.417
C1-H11: 1.089
C1-H12: 1.090
C1-H13: 1.085
C5-H14: 1.080
C8-H15: 1.080
O10-H16: 0.984

angle: value (degrees)
C1-C2-N3: 116.6
C1-C2-C7: 122.9
N3-C2-C7: 120.5
C2-N3-N4: 119.7
N3-N4-C5: 117.9
N4-C5-N6: 126.3
C5-N6-C7: 116.2
N6-C7-C8: 119.3
N6-C7-C2: 119.4
C8-C7-C2: 121.4
C7-C8-N9: 128.7
C8-N9-O10: 118.6

## CC(C)(C)/C=C/CCc1ccccc1

bond: length (Å)
C1-C2: 1.532
C2-C3: 1.523
C2-C4: 1.531
C2-C5: 1.506
C5=C6: 1.333
C6-C7: 1.496
C7-C8: 1.539
C8-C9: 1.503
C9:C10: 1.394
C10:C11: 1.391
C11:C12: 1.390
C12:C13: 1.391
C13:C14: 1.390
C14:C9: 1.395
C1-H15: 1.091
C1-H16: 1.090
C1-H17: 1.091
C3-H18: 1.090
C3-H19: 1.091
C3-H20: 1.091
C4-H21: 1.091
C4-H22: 1.090
C4-H23: 1.091
C5-H24: 1.089
C6-H25: 1.086
C7-H26: 1.092
C7-H27: 1.093
C8-H28: 1.092
C8-H29: 1.091
C10-H30: 1.083
C11-H31: 1.081
C12-H32: 1.081
C13-H33: 1.081
C14-H34: 1.083

angle: value (degrees)
C1-C2-C3: 109.3
C1-C2-C4: 109.1
C1-C2-C5: 107.8
C3-C2-C4: 109.4
C3-C2-C5: 112.5
C4-C2-C5: 108.7
C2-C5-C6: 127.5
C5-C6-C7: 123.8
C6-C7-C8: 111.9
C7-C8-C9: 112.1
C8-C9-C10: 121.2
C8-C9-C14: 120.4
C10-C9-C14: 118.4
C9-C10-C11: 120.9